Computed bond dissociation enthalpy by substituent (isolated molecules, 298.15 K, ±2 kJ/mol)

substituent	molecule	product	bond dissociation enthalpy (kJ/mol)
carbamoyl	NC(=O)c1ccc(C(=O)O)nc1	NC(=O)c1[c]nc(C(=O)O)cc1 + [H]	446.6
methoxy	COc1ccc(C(=O)O)nc1	COc1[c]nc(C(=O)O)cc1 + [H]	451.0
acetyl	CC(=O)c1ccc(C(=O)O)nc1	CC(=O)c1[c]nc(C(=O)O)cc1 + [H]	452.3
vinyl	C=Cc1ccc(C(=O)O)nc1	C=Cc1[c]nc(C(=O)O)cc1 + [H]	452.5
hydroxy	O=C(O)c1ccc(O)cn1	O=C(O)c1ccc(O)[c]n1 + [H]	452.8
isopropyl	CC(C)c1ccc(C(=O)O)nc1	CC(C)c1[c]nc(C(=O)O)cc1 + [H]	452.9
H	O=C(O)c1ccccn1 (2-carboxypyridine)	O=C(O)c1ccc[c]n1 + [H]	456.8
acetoxy	CC(=O)Oc1ccc(C(=O)O)nc1	CC(=O)Oc1[c]nc(C(=O)O)cc1 + [H]	459.6
trifluoromethyl	O=C(O)c1ccc(C(F)(F)F)cn1	O=C(O)c1ccc(C(F)(F)F)[c]n1 + [H]	460.5
ethynyl	C#Cc1ccc(C(=O)O)nc1	C#Cc1[c]nc(C(=O)O)cc1 + [H]	460.7
bromo	O=C(O)c1ccc(Br)cn1	O=C(O)c1ccc(Br)[c]n1 + [H]	462.0
cyano	N#Cc1ccc(C(=O)O)nc1	N#Cc1[c]nc(C(=O)O)cc1 + [H]	462.7